**Geometry of OCC[C@@H]1CCc2c(/C=N/O)coc2[C@@H]1/C=C/c1ccccc1, C19H21NO3, computed (isolated molecules, Å, at the energy minimum)**

Rotational constants (GHz): 0.381, 0.130, 0.109

44
C19H21NO3
H 0.797 -1.533 -1.005
C -1.695 4.106 -2.367
H 4.354 0.575 1.248
H 0.102 -0.696 3.787
H -1.132 2.903 -0.693
C -0.927 -1.346 1.990
H -1.226 3.283 -5.618
C -1.725 4.225 -3.755
C -0.686 2.061 -3.942
C -0.267 0.272 -0.709
C -1.215 3.199 -4.541
H -0.287 1.265 -4.557
C -1.909 -2.182 -0.171
O -1.025 -2.411 -2.465
H -2.592 -2.714 0.498
H -1.700 -1.959 2.455
C 3.297 -0.129 3.898
H -1.244 -3.953 -1.195
C 1.459 -0.738 2.141
H 4.285 0.307 4.029
H -1.345 -0.340 1.891
C -0.112 0.692 -1.971
H -2.768 -3.297 -1.788
C -0.663 1.923 -2.551
H -2.406 -1.238 -0.422
H -0.096 -2.859 0.732
H 0.546 -2.298 3.262
N 2.638 -0.540 4.914
C 0.369 -0.980 -0.167
H -2.133 5.113 -4.216
O 3.381 -0.326 6.084
H 0.467 0.071 -2.649
O 2.615 -0.079 0.333
C 2.743 -0.237 2.566
H -1.356 -1.515 -2.571
H -0.845 0.865 -0.007
C -0.617 -1.904 0.594
H -2.076 4.907 -1.749
C 3.384 0.146 1.426
C 0.301 -1.296 2.900
C -1.168 2.969 -1.771
H 2.797 -0.664 6.766
C 1.449 -0.621 0.793
C -1.771 -3.027 -1.426